Isomers, computed (isolated molecules, 298.15 K)

**C10H11ClO4S (±0.03 eV)**

isomer	enthalpy above the lowest of these (eV)
CS(=O)(=O)[C@H](Cc1ccc(Cl)cc1)C(=O)O	0.000
CS(=O)(=O)CC(=O)OCc1ccc(Cl)cc1	0.442
C[S@](=O)COC(=O)OCc1ccc(Cl)cc1	1.014

**C14H18BrNO3 (±0.013 eV)**

isomer	enthalpy above the lowest of these (eV)
C#C[C@H]1CCOCC[C@H](Br)[C@@H]1[C@H](C)c1coc(O)n1	0.000
C#C[C@H]1CCOCC[C@H](Br)[C@@H]1[C@@H](C)c1coc(O)n1	0.006
C#C[C@H]1CCOCC[C@H](Br)[C@H]1[C@@H](C)c1coc(O)n1	0.041
C#C[C@H]1CCOCC[C@H](Br)[C@H]1[C@H](C)c1coc(O)n1	0.088

**C9H12O3 (±0.01 eV)**

isomer	enthalpy above the lowest of these (eV)
C=C[C@H](O/C=C/C(=C)C)C(=O)O	0.000
C=C[C@H](O/C=C\C(=C)C)C(=O)O	0.078

**C9H12O4 (±0.01 eV)**

isomer	enthalpy above the lowest of these (eV)
O=C(O)C/C(O)=C/C(=O)CC1CC1	0.000
O=C(O)C/C(O)=C\C(=O)CC1CC1	0.245

**C6H4F3NO4 (±0.03 eV)**

isomer	enthalpy above the lowest of these (eV)
O=C(O)N(OC(F)(F)F)c1ccco1	0.000
O=C(CO)c1conc1OC(F)(F)F	0.164

**C10H17NO3 (±0.01 eV)**

isomer	enthalpy above the lowest of these (eV)
CC(=O)[C@H]1CCCCCC[C@@H]1[N+](=O)[O-]	0.000
CC(=O)[C@H]1CCCCCC[C@H]1[N+](=O)[O-]	0.129